**Bond dissociation enthalpies (calculated, isolated molecules, 298.15 K, from a machine-learned potential, ±2 kJ/mol)**

**C#CCCC(=O)NCC(F)(F)F**

| bond | radicals formed | bond dissociation enthalpy (kJ/mol) |
| --- | --- | --- |
| C-H | [C]#CCCC(=O)NCC(F)(F)F + hydrogen atom, [H] | 559 |
| C-F | C#CCCC(=O)NC[C](F)F + fluorine atom, [F] | 535 |
| C-C | [C]#C + [CH2]CC(=O)NCC(F)(F)F | 523 |
| N-H | C#CCCC(=O)[N]CC(F)(F)F + hydrogen atom, [H] | 457 |
| C-N | C#CCC[C]=O + [NH]CC(F)(F)F | 408 |
| C-N | C#CCCC([NH])=O + [CH2]C(F)(F)F | 407 |
| C-H | C#CC[CH]C(=O)NCC(F)(F)F + hydrogen atom, [H] | 399 |
| C-H | C#CCCC(=O)N[CH]C(F)(F)F + hydrogen atom, [H] | 395 |
| C-C | C#CCCC(=O)N[CH2] + F[C](F)F | 390 |
| C-C | C#CC[CH2] + O=[C]NCC(F)(F)F | 377 |
| C-H | C#C[CH]CC(=O)NCC(F)(F)F + hydrogen atom, [H] | 372 |
| C-C | C#C[CH2] + [CH2]C(=O)NCC(F)(F)F | 316 |

**C#Cc1ccc(O)nn1**

| bond | radicals formed | bond dissociation enthalpy (kJ/mol) |
| --- | --- | --- |
| C-C | [C]#C + Oc1cc[c]nn1 | 565 |
| C-H | [C]#Cc1ccc(O)nn1 + hydrogen atom, [H] | 555 |
| C-O | C#Cc1cc[c]nn1 + hydroxyl radical, [OH] | 487 |
| C-H | C#Cc1c[c]c(O)nn1 + hydrogen atom, [H] | 473 |
| C-H | C#Cc1[c]cc(O)nn1 + hydrogen atom, [H] | 472 |
| O-H | C#Cc1ccc([O])nn1 + hydrogen atom, [H] | 409 |

**CC(=O)CCSCB(O)O**

| bond | radicals formed | bond dissociation enthalpy (kJ/mol) |
| --- | --- | --- |
| B-O | CC(=O)CCSC[B]O + hydroxyl radical, [OH] | 622 |
| O-H | CC(=O)CCSCB([O])O + hydrogen atom, [H] | 479 |
| C-B | [CH2]SCCC(C)=O + O[B]O | 418 |
| C-H | [CH2]C(=O)CCSCB(O)O + hydrogen atom, [H] | 403 |
| C-H | CC(=O)[CH]CSCB(O)O + hydrogen atom, [H] | 386 |
| C-H | CC(=O)C[CH]SCB(O)O + hydrogen atom, [H] | 382 |
| C-H | CC(=O)CCS[CH]B(O)O + hydrogen atom, [H] | 371 |
| C-C | methyl radical, [CH3] + O=[C]CCSCB(O)O | 363 |
| C-C | acetyl radical, C[C]=O + [CH2]CSCB(O)O | 354 |
| C-C | [CH2]C(C)=O + [CH2]SCB(O)O | 328 |
| C-S | [CH2]CC(C)=O + OB(O)C[S] | 315 |
| C-S | CC(=O)CC[S] + [CH2]B(O)O | 306 |

**CCc1ccc2cccc(NC(C)=O)c2c1**

| bond | radicals formed | bond dissociation enthalpy (kJ/mol) |
| --- | --- | --- |
| C-H | CCc1ccc2[c]ccc(NC(C)=O)c2c1 + hydrogen atom, [H] | 476 |
| C-H | CCc1c[c]c2cccc(NC(C)=O)c2c1 + hydrogen atom, [H] | 473 |
| C-H | CCc1ccc2cc[c]c(NC(C)=O)c2c1 + hydrogen atom, [H] | 472 |
| C-H | CCc1ccc2c[c]cc(NC(C)=O)c2c1 + hydrogen atom, [H] | 472 |
| C-H | CCc1[c]cc2cccc(NC(C)=O)c2c1 + hydrogen atom, [H] | 472 |
| C-H | CCc1[c]c2c(NC(C)=O)cccc2cc1 + hydrogen atom, [H] | 459 |
| C-N | CCc1ccc2ccc[c]c2c1 + CC([NH])=O | 454 |
| C-C | ethyl radical, [CH2]C + CC(=O)Nc1cccc2cc[c]cc12 | 430 |
| C-H | [CH2]Cc1ccc2cccc(NC(C)=O)c2c1 + hydrogen atom, [H] | 425 |
| C-H | [CH2]C(=O)Nc1cccc2ccc(CC)cc12 + hydrogen atom, [H] | 409 |
| N-H | CCc1ccc2cccc([N]C(C)=O)c2c1 + hydrogen atom, [H] | 380 |
| C-C | CCc1ccc2cccc(N[C]=O)c2c1 + methyl radical, [CH3] | 367 |
| C-H | C[CH]c1ccc2cccc(NC(C)=O)c2c1 + hydrogen atom, [H] | 362 |
| C-N | CCc1ccc2cccc([NH])c2c1 + acetyl radical, C[C]=O | 325 |
| C-C | methyl radical, [CH3] + [CH2]c1ccc2cccc(NC(C)=O)c2c1 | 320 |